Isomers, computed (isolated molecules, 298.15 K, ±0.8 kJ/mol)

C5H6O2S

isomer	relative enthalpy (kJ/mol)
C#C[C@H]1O[C@H]1[S@@](C)=O	10
C#C[C@H]1O[C@H]1[S@](C)=O	6
C#C[C@H]1O[C@@H]1[S@@](C)=O	4
C#C[C@H]1O[C@@H]1[S@](C)=O	0

C7H16N2O

isomer	relative enthalpy (kJ/mol)
CO[C@H]1CCC[C@@H](CN)N1	3
CO[C@H]1CCC[C@H](CN)N1	0

C4H8N2O2

isomer	relative enthalpy (kJ/mol)
CC(=O)O[C@H]1N[C@@H]1N	3
CC(=O)O[C@H]1N[C@H]1N	0

C5H5N5

isomer	relative enthalpy (kJ/mol)
C/C=C\c1nnn(C#N)n1	8
C/C=C/c1nnn(C#N)n1	0